**Heats of reaction (calculated, gas phase, 298.15 K, from a machine-learned potential, ±0.7 kcal/mol)**

reaction: type; reaction enthalpy (kcal/mol); Gibbs energy of reaction (kcal/mol)
COc1ccc(-c2cnc[nH]2)cc1 + chlorine, ClCl -> COc1ccc(-c2cnc[nH]2)cc1Cl + hydrogen chloride, Cl: chlorination of the aromatic ring; -27.6; -27.0
COc1ccc(-c2cnc[nH]2)cc1 + chlorine, ClCl -> COc1ccc(-c2cnc[nH]2)c(Cl)c1 + hydrogen chloride, Cl: chlorination of the aromatic ring; -29.0; -28.1
COc1ccc(-c2cnc[nH]2)cc1 + nitric acid, O[N+](=O)[O-] -> COc1ccc(-c2cnc[nH]2)cc1[N+](=O)[O-] + water, O: nitration of the aromatic ring with nitric acid; -24.7; -23.3
COc1ccc(-c2cnc[nH]2)cc1 + nitric acid, O[N+](=O)[O-] -> COc1ccc(-c2cnc([N+](=O)[O-])[nH]2)cc1 + water, O: nitration of the aromatic ring with nitric acid; -27.5; -25.8
CP(C)c1cnc[nH]1 + chlorine, ClCl -> CP(C)c1[nH]cnc1Cl + hydrogen chloride, Cl: chlorination of the aromatic ring; -29.2; -28.4
CP(C)c1cnc[nH]1 + nitric acid, O[N+](=O)[O-] -> CP(C)c1[nH]cnc1[N+](=O)[O-] + water, O: nitration of the aromatic ring with nitric acid; -28.5; -26.5
CP(C)c1cnc[nH]1 + nitric acid, O[N+](=O)[O-] -> CP(C)c1cnc([N+](=O)[O-])[nH]1 + water, O: nitration of the aromatic ring with nitric acid; -26.4; -24.9
CP(C)c1cnc[nH]1 + chlorine, ClCl -> CP(C)c1cnc(Cl)[nH]1 + hydrogen chloride, Cl: chlorination of the aromatic ring; -27.4; -26.9
CS(=O)(=O)c1cnc[nH]1 + nitric acid, O[N+](=O)[O-] -> CS(=O)(=O)c1cnc([N+](=O)[O-])[nH]1 + water, O: nitration of the aromatic ring with nitric acid; -23.1; -21.7
CS(=O)(=O)c1cnc[nH]1 + chlorine, ClCl -> O=S(=O)(CCl)c1cnc[nH]1 + hydrogen chloride, Cl: chlorination of a saturated carbon; -23.4; -22.8
CS(=O)(=O)c1cnc[nH]1 + chlorine, ClCl -> CS(=O)(=O)c1cnc(Cl)[nH]1 + hydrogen chloride, Cl: chlorination of the aromatic ring; -26.4; -25.9
CS(=O)(=O)c1cnc[nH]1 + nitric acid, O[N+](=O)[O-] -> CS(=O)(=O)c1[nH]cnc1[N+](=O)[O-] + water, O: nitration of the aromatic ring with nitric acid; -24.7; -22.7
Cc1ccc(-c2cnc[nH]2)cc1 + chlorine, ClCl -> Cc1ccc(-c2cnc[nH]2)c(Cl)c1 + hydrogen chloride, Cl: chlorination of the aromatic ring; -29.1; -28.3
Cc1ccc(-c2cnc[nH]2)cc1 + chlorine, ClCl -> Cc1ccc(-c2cnc[nH]2)cc1Cl + hydrogen chloride, Cl: chlorination of the aromatic ring; -30.1; -29.0
Cc1ccc(-c2cnc[nH]2)cc1 + nitric acid, O[N+](=O)[O-] -> Cc1ccc(-c2cnc[nH]2)cc1[N+](=O)[O-] + water, O: nitration of the aromatic ring with nitric acid; -28.6; -26.3
Cc1ccc(-c2cnc[nH]2)cc1 + chlorine, ClCl -> ClCc1ccc(-c2cnc[nH]2)cc1 + hydrogen chloride, Cl: chlorination of a saturated carbon; -27.1; -26.1